Conformers (computed, isolated molecules, atoms numbered as in the SMILES, hydrogens last, ±0.4 kJ/mol)

**N#Cc1ccc(/C=C/[C@H](O)B(O)O)cc1**

conformer	shape	ΔE (kJ/mol)
1	C5-C6-C7-C8 5°; C7-C8-C9-O10 10°; C8-C9-O10-H21 61°; C8-C9-B11-O12 120°; C9-B11-O12-H22 1°; hydrogen bond O12-H···O10 2.14 Å	0.00
2	C5-C6-C7-C8 12°; C7-C8-C9-O10 -127°; C8-C9-O10-H21 55°; C8-C9-B11-O12 -62°; C9-B11-O12-H22 -180°; hydrogen bond O13-H···O10 2.11 Å	3.72
3	C5-C6-C7-C8 0°; C7-C8-C9-O10 -131°; C8-C9-O10-H21 57°; C8-C9-B11-O12 -102°; C9-B11-O12-H22 175°	33.76

**N#Cc1ccc(/C=C\[C@H](O)CCO)cc1**

conformer	shape	ΔE (kJ/mol)
1	C5-C6-C7-C8 -144°; C7-C8-C9-O10 -95°; C8-C9-O10-H21 -162°; C8-C9-C11-C12 -169°; C9-C11-C12-O13 -62°; hydrogen bond O10-H···O13 1.94 Å	0.00
2	C5-C6-C7-C8 -144°; C7-C8-C9-O10 -95°; C8-C9-O10-H21 -165°; C8-C9-C11-C12 -174°; C9-C11-C12-O13 -62°; hydrogen bond O10-H···O13 1.96 Å	1.49
3	C5-C6-C7-C8 -40°; C7-C8-C9-O10 -129°; C8-C9-O10-H21 61°; C8-C9-C11-C12 179°; C9-C11-C12-O13 -75°; hydrogen bond O13-H···O10 2.00 Å	3.21
4	C5-C6-C7-C8 -36°; C7-C8-C9-O10 -132°; C8-C9-O10-H21 56°; C8-C9-C11-C12 175°; C9-C11-C12-O13 58°	6.24
5	C5-C6-C7-C8 -127°; C7-C8-C9-O10 4°; C8-C9-O10-H21 46°; C8-C9-C11-C12 67°; C9-C11-C12-O13 72°; hydrogen bond O13-H···O10 1.97 Å	12.20

**N#Cc1ccc(/C=C/[C@H](O)CN)cc1**

conformer	shape	ΔE (kJ/mol)
1	C5-C6-C7-C8 175°; C7-C8-C9-O10 4°; C8-C9-O10-H20 -89°; C8-C9-C11-N12 72°; C9-C11-N12-H23 -75°; hydrogen bond O10-H···N12 2.13 Å	0.00
2	C5-C6-C7-C8 9°; C7-C8-C9-O10 -132°; C8-C9-O10-H20 -158°; C8-C9-C11-N12 172°; C9-C11-N12-H23 -161°; hydrogen bond O10-H···N12 2.13 Å	2.66
3	C5-C6-C7-C8 -17°; C7-C8-C9-O10 -128°; C8-C9-O10-H20 -85°; C8-C9-C11-N12 68°; C9-C11-N12-H23 -84°; hydrogen bond O10-H···N12 2.19 Å	6.77
4	C5-C6-C7-C8 14°; C7-C8-C9-O10 142°; C8-C9-O10-H20 -87°; C8-C9-C11-N12 69°; C9-C11-N12-H23 -77°; hydrogen bond O10-H···N12 2.16 Å	7.24
5	C5-C6-C7-C8 -173°; C7-C8-C9-O10 -124°; C8-C9-O10-H20 58°; C8-C9-C11-N12 179°; C9-C11-N12-H23 64°	8.92

**N#Cc1ccc(/C=C/C(O)O)cc1**

conformer	shape	ΔE (kJ/mol)
1	C5-C6-C7-C8 -6°; C7-C8-C9-O10 -2°; C8-C9-O10-H19 180°; C8-C9-O11-H20 56°	0.00
2	C5-C6-C7-C8 -168°; C7-C8-C9-O10 -106°; C8-C9-O10-H19 -56°; C8-C9-O11-H20 179°	4.65
3	C5-C6-C7-C8 -169°; C7-C8-C9-O10 134°; C8-C9-O10-H19 -41°; C8-C9-O11-H20 62°	11.64
4	C5-C6-C7-C8 -9°; C7-C8-C9-O10 135°; C8-C9-O10-H19 168°; C8-C9-O11-H20 -158°	13.59